## Calculated vibrations (gas phase, harmonic)

### C[S@](=O)[C@@H]1NC(=O)[C@@H]1C(N)=O, C5H8N2O3S

Vibrational wavenumbers, cm⁻¹: 61, 75, 81, 116, 171, 212, 226, 262, 324, 349, 394, 409, 434, 502, 517, 569, 619, 670, 686, 709, 722, 810, 919, 953, 960, 977, 1014, 1083, 1092, 1124, 1162, 1191, 1272, 1284, 1311, 1335, 1367, 1400, 1467, 1475, 1639, 1765, 1844, 3052, 3094, 3103, 3152, 3176, 3552, 3607, 3709
Zero-point energy: 370.8 kJ/mol
Entropy at 298.15 K (vibrations below 60 cm^-1 counted as 60): 439.9 J/(mol K)
Rotational constants (GHz): 1.433, 0.875, 0.664

### COC(=O)CNC(=O)c1cccc(C2CC2)c1, C13H15NO3

Vibrational wavenumbers, cm⁻¹: 14, 40, 53, 58, 66, 103, 124, 145, 152, 172, 190, 217, 249, 288, 343, 352, 391, 413, 447, 493, 516, 556, 591, 595, 663, 695, 705, 757, 775, 807, 817, 834, 887, 903, 932, 938, 946, 975, 993, 1015, 1025, 1031, 1053, 1079, 1082, 1115, 1124, 1133, 1179, 1186, 1195, 1208, 1214, 1219, 1242, 1246, 1256, 1292, 1315, 1350, 1407, 1423, 1469, 1476, 1484, 1498, 1498, 1508, 1509, 1530, 1555, 1632, 1658, 1724, 1795, 3054, 3070, 3089, 3145, 3148, 3154, 3169, 3175, 3185, 3187, 3191, 3203, 3232, 3245, 3634
Zero-point energy: 686.6 kJ/mol
Entropy at 298.15 K (vibrations below 60 cm^-1 counted as 60): 549.9 J/(mol K)
Rotational constants (GHz): 1.306, 0.172, 0.157

### Cc1ccc(C)c2scnc12, C9H9NS

Vibrational wavenumbers, cm⁻¹: 96, 118, 141, 153, 209, 227, 264, 333, 432, 471, 489, 526, 548, 596, 611, 683, 742, 761, 828, 830, 843, 922, 951, 963, 1039, 1062, 1066, 1074, 1165, 1202, 1260, 1290, 1323, 1351, 1390, 1419, 1420, 1485, 1491, 1491, 1496, 1511, 1534, 1628, 1635, 3031, 3046, 3092, 3113, 3130, 3133, 3172, 3188, 3219
Zero-point energy: 413.8 kJ/mol
Entropy at 298.15 K (vibrations below 60 cm^-1 counted as 60): 406.0 J/(mol K)
Rotational constants (GHz): 1.328, 1.111, 0.609

### c1cc(Cc2cccc3c2oc2ncncc23)c2nccnc2c1, C19H12N4O

Vibrational wavenumbers, cm⁻¹: 13, 38, 43, 88, 113, 121, 144, 183, 207, 246, 266, 306, 324, 333, 420, 428, 454, 457, 472, 481, 514, 538, 544, 565, 575, 591, 603, 614, 636, 653, 682, 721, 748, 764, 784, 800, 821, 835, 854, 861, 881, 884, 902, 912, 926, 939, 942, 952, 986, 988, 996, 1000, 1031, 1066, 1074, 1085, 1098, 1159, 1164, 1180, 1193, 1210, 1225, 1246, 1250, 1254, 1282, 1300, 1320, 1324, 1345, 1352, 1365, 1390, 1418, 1428, 1441, 1454, 1480, 1486, 1510, 1528, 1532, 1605, 1615, 1623, 1635, 1652, 1654, 1676, 3066, 3126, 3162, 3179, 3181, 3186, 3188, 3198, 3200, 3202, 3210, 3213
Zero-point energy: 717.2 kJ/mol
Entropy at 298.15 K (vibrations below 60 cm^-1 counted as 60): 543.9 J/(mol K)
Rotational constants (GHz): 0.503, 0.154, 0.130

### CC1=CCC[C@H]1c1ccc(N)cc1, C12H15N

Vibrational wavenumbers, cm⁻¹: 39, 66, 80, 162, 176, 199, 248, 263, 273, 335, 373, 409, 417, 436, 537, 573, 590, 642, 650, 661, 743, 781, 821, 830, 838, 844, 870, 922, 939, 946, 965, 974, 1005, 1033, 1041, 1062, 1076, 1095, 1142, 1166, 1196, 1200, 1230, 1251, 1272, 1285, 1302, 1322, 1330, 1348, 1353, 1376, 1417, 1471, 1485, 1490, 1497, 1508, 1557, 1633, 1657, 1674, 1704, 2993, 3021, 3027, 3054, 3075, 3087, 3110, 3122, 3159, 3163, 3176, 3180, 3183, 3564, 3665
Zero-point energy: 636.2 kJ/mol
Entropy at 298.15 K (vibrations below 60 cm^-1 counted as 60): 451.0 J/(mol K)
Rotational constants (GHz): 1.918, 0.435, 0.418